# Calculated tautomers (isolated molecules, 298.15 K, ±1.5 kJ/mol)

| tautomer A | tautomer B | ΔH (A to B) (kJ/mol) | ΔG (A to B) (kJ/mol) | B at equilibrium (%) |
| --- | --- | --- | --- | --- |
| CCC=C(O)NO | CCCC(=O)NO | -96.1 | -94.6 | >99 |
| CCCC(O)=NO | CCCC(=O)NO | -6.9 | -6.2 | 92 |
| CCCC(O)N=O | CCCC(=O)NO | -104.3 | -103.6 | >99 |
| C=C(O)c1cccs1 | 2-acetylthiophene (CC(=O)c1cccs1) | -55.3 | -57.1 | >99 |
| N=C(O)c1coc(S)n1 | NC(=O)c1coc(S)n1 | -51.5 | -53.4 | >99 |
| N=C(O)c1coc(=S)[nH]1 | NC(=O)c1coc(S)n1 | -56.1 | -59.2 | >99 |
| C=COC(O)=CN(C)C | C=COC(=O)CN(C)C | -89.5 | -88.0 | >99 |
| C=CC(C=C)N=CC | C=CNC(C=C)C=C | 23.7 | 26.8 | <1 |
| CC(C=C(O)O)CCl | CC(CCl)CC(=O)O | -103.4 | -103.9 | >99 |